Bond dissociation enthalpies (computed, isolated molecules, 298.15 K, ±2 kJ/mol):

**CCc1ccc([N+](=O)[O-])cc1**

bond: radicals formed | bond dissociation enthalpy (kJ/mol)
C-H: CCc1c[c]c([N+](=O)[O-])cc1 + hydrogen atom, [H] | 483
C-H: CCc1[c]cc([N+](=O)[O-])cc1 + hydrogen atom, [H] | 474
C-C: ethyl radical, [CH2]C + O=[N+]([O-])c1cc[c]cc1 | 433
C-H: [CH2]Cc1ccc([N+](=O)[O-])cc1 + hydrogen atom, [H] | 427
C-H: C[CH]c1ccc([N+](=O)[O-])cc1 + hydrogen atom, [H] | 363
C-C: methyl radical, [CH3] + [CH2]c1ccc([N+](=O)[O-])cc1 | 323
C-N: CCc1cc[c]cc1 + O=[N+][O-] | 312

**C=C(C)CC(N)(O)CCO**

C-H: [CH]=C(C)CC(N)(O)CCO + hydrogen atom, [H] | 468
O-H: C=C(C)CC(N)(O)CC[O] + hydrogen atom, [H] | 447
O-H: C=C(C)CC(N)([O])CCO + hydrogen atom, [H] | 441
N-H: C=C(C)CC([NH])(O)CCO + hydrogen atom, [H] | 429
C-H: C=C(C)CC(N)(O)[CH]CO + hydrogen atom, [H] | 423
C-C: C=[C]C + [CH2]C(N)(O)CCO | 419
C-C: C=[C]CC(N)(O)CCO + methyl radical, [CH3] | 411
C-O: [CH2]CC(N)(O)CC(=C)C + hydroxyl radical, [OH] | 401
C-O: C=C(C)C[C](N)CCO + hydroxyl radical, [OH] | 392
C-H: C=C(C)CC(N)(O)C[CH]O + hydrogen atom, [H] | 385
C-H: C=C(C)[CH]C(N)(O)CCO + hydrogen atom, [H] | 381
C-C: [CH2]C(N)(O)CC(=C)C + [CH2]O | 376
C-N: C=C(C)C[C](O)CCO + amino radical, [NH2] | 371
C-C: C=C(C)C[C](N)O + [CH2]CO | 369
C-H: [CH2]C(=C)CC(N)(O)CCO + hydrogen atom, [H] | 368
C-C: [CH2]C(=C)C + N[C](O)CCO | 302